Dissociation curves, calculated (isolated molecules, molecules kept rigid in the shapes that they have in contact, zero with the same shapes far apart, ±0.1 kcal/mol):

ClN1C=CCC1 and COC, Cl···C:

distance (Å): energy (kcal/mol)
3.33: -2.6
3.53: -3.8
3.73: -4.1
3.93: -3.9
4.13: -3.5
4.43: -2.8
4.73: -2.1
5.23: -1.3
5.73: -0.8
6.73: -0.3
7.73: -0.2
9.73: -0.1

C#CCl and CC(=O)O, H···O:

1.75: -1.4
1.95: -3.4
2.15: -3.9
2.35: -3.6
2.55: -3.2
2.85: -2.4
3.15: -1.8
3.65: -1.1
4.15: -0.7
5.15: -0.3
6.15: -0.2
8.15: -0.1

C=C(C)C#N and C#N, N···C:

2.71: -3.1
2.91: -4.8
3.11: -5.1
3.31: -4.9
3.51: -4.4
3.81: -3.6
4.11: -2.9
4.61: -2.0
5.11: -1.4
6.11: -0.7
7.11: -0.4
9.11: -0.2

C[C@@H]1CC1=O and CS, C···S:

3.35: -2.2
3.55: -3.6
3.75: -3.9
3.95: -3.7
4.15: -3.3
4.45: -2.6
4.75: -2.0
5.25: -1.3
5.75: -0.8
6.75: -0.4
7.75: -0.2
9.75: -0.1